**Calculated enthalpies of homolysis (gas phase, 298.15 K, machine-learned potential, ±0.02 eV)**

**CC(=O)Oc1nc(-c2ccccc2)c[nH]1**

bond: radicals formed | enthalpy of homolysis (eV)
C-C: CC(=O)Oc1n[c]c[nH]1 + phenyl radical, [c]1ccccc1 | 5.439
C-H: CC(=O)Oc1nc(-c2ccccc2)[c][nH]1 + hydrogen atom, [H] | 5.209
C-H: CC(=O)Oc1nc(-c2cc[c]cc2)c[nH]1 + hydrogen atom, [H] | 4.896
C-H: CC(=O)Oc1nc(-c2c[c]ccc2)c[nH]1 + hydrogen atom, [H] | 4.875
C-H: CC(=O)Oc1nc(-c2[c]cccc2)c[nH]1 + hydrogen atom, [H] | 4.860
C-O: CC([O])=O + [c]1nc(-c2ccccc2)c[nH]1 | 4.611
C-H: [CH2]C(=O)Oc1nc(-c2ccccc2)c[nH]1 + hydrogen atom, [H] | 4.249
C-C: methyl radical, [CH3] + O=[C]Oc1nc(-c2ccccc2)c[nH]1 | 4.185
N-H: CC(=O)OC1=NC(c2ccccc2)=C[N]1 + hydrogen atom, [H] | 3.848
C-O: acetyl radical, C[C]=O + [O]c1nc(-c2ccccc2)c[nH]1 | 2.752

**CC(=O)Oc1nc(Br)c[nH]1**

C-H: CC(=O)Oc1nc(Br)[c][nH]1 + hydrogen atom, [H] | 5.298
C-O: CC([O])=O + Brc1c[nH][c]n1 | 4.622
C-H: [CH2]C(=O)Oc1nc(Br)c[nH]1 + hydrogen atom, [H] | 4.255
C-C: methyl radical, [CH3] + O=[C]Oc1nc(Br)c[nH]1 | 4.213
N-H: CC(=O)OC1=NC(Br)=C[N]1 + hydrogen atom, [H] | 4.038
C-Br: CC(=O)Oc1n[c]c[nH]1 + bromine atom, [Br] | 3.698
C-O: acetyl radical, C[C]=O + [O]c1nc(Br)c[nH]1 | 2.779